## Computed enthalpies of homolysis (gas phase, 298.15 K, from a machine-learned potential, ±2 kJ/mol)

### FC(F)(F)c1ccc(CCBr)cc1

bond,radicals formed,enthalpy of homolysis (kJ/mol)
C-F,[F] + F[C](F)c1ccc(CCBr)cc1,499
C-H,FC(F)(F)c1[c]cc(CCBr)cc1 + [H],478
C-H,FC(F)(F)c1c[c]c(CCBr)cc1 + [H],474
C-C,F[C](F)F + BrCCc1cc[c]cc1,463
C-C,FC(F)(F)c1cc[c]cc1 + [CH2]CBr,423
C-H,FC(F)(F)c1ccc(C[CH]Br)cc1 + [H],415
C-H,FC(F)(F)c1ccc([CH]CBr)cc1 + [H],364
C-C,[CH2]c1ccc(C(F)(F)F)cc1 + [CH2]Br,325
C-Br,[CH2]Cc1ccc(C(F)(F)F)cc1 + [Br],298

### CC(=O)C1CCOC1=O

bond,radicals formed,enthalpy of homolysis (kJ/mol)
C-H,CC(=O)C1[CH]COC1=O + [H],419
C-H,CC(=O)C1C[CH]OC1=O + [H],410
C-H,[CH2]C(=O)C1CCOC1=O + [H],403
C-H,CC(=O)[C]1CCOC1=O + [H],376
C-C,[CH3] + O=[C]C1CCOC1=O,370
C-C,C[C]=O + O=C1[CH]CCO1,330